**Acidities, computed (gas phase, 298.15 K, from a machine-learned potential, ±0.5 kcal/mol)**

**CC(=O)OCC=CC(=O)CCl**

ion formed                atom  deprotonation enthalpy (kcal/mol)
CC(=O)OCC=CC(=O)[CH-]Cl   C     350.4
[CH2-]C(=O)OCC=CC(=O)CCl  C     361.5

**CSCC(N)(O)c1ccc(C#N)cc1**

ion formed                   atom  deprotonation enthalpy (kcal/mol)
CSCC(N)([O-])c1ccc(C#N)cc1   O     348.9
CSCC([NH-])(O)c1ccc(C#N)cc1  N     363.8

**C#CCCC(=N)C#CC**

ion formed         atom  deprotonation enthalpy (kcal/mol)
[C-]#CCCC(=N)C#CC  C     375.7

**CSC(N)C(=O)NCC(=O)O**

ion formed               atom  deprotonation enthalpy (kcal/mol)
CSC(N)C(=O)NCC(=O)[O-]   O     330.5
CSC(N)C(=O)[N-]CC(=O)O   N     332.7
CS[C-](N)C(=O)NCC(=O)O   C     344.9
CSC(N)C(=O)N[CH-]C(=O)O  C     354.6

**COc1ccc(CN)cc1**

ion formed          atom  deprotonation enthalpy (kcal/mol)
COc1ccc(C[NH-])cc1  N     391.0